**Conformers of CC(=O)Oc1ccc2c(C(C)C)c[nH]c2c1 (calculated, isolated molecules, atoms numbered as in the SMILES, hydrogens last, ±0.4 kJ/mol)**

conformer,shape,energy above the lowest (kJ/mol)
1,C1-C2-O4-C5 179°; C2-O4-C5-C6 -129°; C8-C9-C10-C11 -63°,0.0
2,C1-C2-O4-C5 -180°; C2-O4-C5-C6 -75°; C8-C9-C10-C11 -62°,0.5
3,C1-C2-O4-C5 179°; C2-O4-C5-C6 -128°; C8-C9-C10-C11 118°,3.0
4,C1-C2-O4-C5 0°; C2-O4-C5-C6 -90°; C8-C9-C10-C11 -63°,13.5